**Electron affinities of radicals (calculated, gas phase, 298.15 K, machine-learned potential, ±2 kJ/mol)**

| radical | anion | electron affinity (kJ/mol) |
| --- | --- | --- |
| C=NC(=O)[CH]C(N)=O | C=NC(=O)[CH-]C(N)=O | 290 |
| C=NC(=O)CC([NH])=O | C=NC(=O)CC([NH-])=O | 326 |
| COc1cccc(C(=O)[N]CC=O)c1 | COc1cccc(C(=O)[N-]CC=O)c1 | 325 |
| COc1cccc(C(=O)N[CH]C=O)c1 | COc1cccc(C(=O)N[CH-]C=O)c1 | 195 |
| [CH2]C(=O)NCC(CCC#N)C(C)C | [CH2-]C(=O)NCC(CCC#N)C(C)C | 166 |
| CC(=O)[N]CC(CCC#N)C(C)C | CC(=O)[N-]CC(CCC#N)C(C)C | 306 |
| CC(=O)NCC(C[CH]C#N)C(C)C | CC(=O)NCC(C[CH-]C#N)C(C)C | 185 |
| C=CC([N]C(C)=O)OC(=O)CC(=O)O | C=CC([N-]C(C)=O)OC(=O)CC(=O)O | 344 |
| C=CC(NC(C)=O)OC(=O)[CH]C(=O)O | C=CC(NC(C)=O)OC(=O)[CH-]C(=O)O | 332 |
| C=CC(NC(C)=O)OC(=O)CC([O])=O | C=CC(NC(C)=O)OC(=O)CC(=O)[O-] | 427 |
| N#Cc1nc(C([NH])=O)co1 | N#Cc1nc(C([NH-])=O)co1 | 341 |
| [CH2]C(=O)C(C)(N)O | [CH2-]C(=O)C(C)(N)O | 220 |
| CC(=O)C(C)([NH])O | CC(=O)C(C)([NH-])O | 154 |